# Calculated geometry of C[Si](C)(C)/C(CN)=N/O, C5H14N2OSi (gas phase, Å, at the energy minimum)

23
C5H14N2OSi
C -1.9326 0.0980 0.9418
Si -0.3745 -0.8144 0.4574
C 0.6122 -1.2188 1.9904
C -0.7689 -2.3526 -0.5079
C 0.6494 0.3640 -0.5947
C 1.0138 1.7566 -0.1191
N 0.3119 2.8355 -0.8124
N 0.9882 -0.0831 -1.7483
O 1.7451 0.8702 -2.4779
H -2.5417 -0.5073 1.6148
H -2.5381 0.3347 0.0660
H -1.7041 1.0325 1.4574
H 0.8816 -0.3194 2.5457
H 0.0333 -1.8586 2.6585
H 1.5325 -1.7453 1.7359
H -1.3542 -3.0461 0.0979
H -1.3405 -2.1140 -1.4043
H 0.1439 -2.8577 -0.8223
H 2.0849 1.9051 -0.2519
H 0.8042 1.8451 0.9471
H 0.4928 2.7549 -1.8046
H -0.6870 2.7330 -0.6874
H 1.9479 0.3878 -3.2822

Rotational constants (GHz): 1.780, 0.927, 0.783